**Calculated heats of reaction (isolated molecules, 298.15 K, ±0.8 kcal/mol)**

reaction	ΔH (kcal/mol)
O=[N+]([O-])c1ccc(C2NC2OC(F)(F)F)cc1 + chlorine, ClCl = O=[N+]([O-])c1ccc(C2(Cl)NC2OC(F)(F)F)cc1 + hydrogen chloride, Cl	-28.3
O=[N+]([O-])c1ccc(C2NC2OC(F)(F)F)cc1 + chlorine, ClCl = O=[N+]([O-])c1ccc(C2NC2(Cl)OC(F)(F)F)cc1 + hydrogen chloride, Cl	-26.7
O=[N+]([O-])c1ccc(C2NC2OC(F)(F)F)cc1 + chlorine, ClCl = O=[N+]([O-])c1ccc(C2NC2OC(F)(F)F)c(Cl)c1 + hydrogen chloride, Cl	-28.1
O=[N+]([O-])c1ccc(C2NC2OC(F)(F)F)cc1 + chlorine, ClCl = O=[N+]([O-])c1ccc(C2NC2OC(F)(F)F)cc1Cl + hydrogen chloride, Cl	-22.0
O=[N+]([O-])c1ccc(C2NC2OC(F)(F)F)cc1 + nitric acid, O[N+](=O)[O-] = O=[N+]([O-])c1ccc(C2NC2OC(F)(F)F)cc1[N+](=O)[O-] + water, O	-18.7
O=[N+]([O-])c1ccc(C2NC2OC(F)(F)F)cc1 + nitric acid, O[N+](=O)[O-] = O=[N+]([O-])c1ccc(C2NC2OC(F)(F)F)c([N+](=O)[O-])c1 + water, O	-22.6
O=[N+]([O-])c1ccc(C2NC2OC(F)(F)F)cc1 + 3 hydrogen, [H][H] = Nc1ccc(C2NC2OC(F)(F)F)cc1 + 2 water, O	-109.5
COC(=O)NCCc1ccccc1 + methane, C = CCNC(=O)OC + toluene, Cc1ccccc1	3.9
COC(=O)NCCc1ccccc1 + chlorine, ClCl = COC(=O)NCCc1ccccc1Cl + hydrogen chloride, Cl	-29.6
COC(=O)NCCc1ccccc1 + chlorine, ClCl = COC(=O)NC(Cl)Cc1ccccc1 + hydrogen chloride, Cl	-31.7
COC(=O)NCCc1ccccc1 + water, O = methanol, CO + O=C(O)NCCc1ccccc1	4.2
COC(=O)NCCc1ccccc1 + nitric acid, O[N+](=O)[O-] = COC(=O)NCCc1ccccc1[N+](=O)[O-] + water, O	-28.7
COC(=O)NCCc1ccccc1 + water, O = COC(=O)O + NCCc1ccccc1	9.2
COC(=O)NCCc1ccccc1 + chlorine, ClCl = COC(=O)NCCc1ccc(Cl)cc1 + hydrogen chloride, Cl	-29.4
COC(=O)NCCc1ccccc1 + chlorine, ClCl = COC(=O)NCC(Cl)c1ccccc1 + hydrogen chloride, Cl	-30.0
CC(=O)C1CC([N+](=O)[O-])CO1 + methane, C = CC1CC([N+](=O)[O-])CO1 + acetaldehyde, CC=O	6.9
CC(=O)C1CC([N+](=O)[O-])CO1 + chlorine, ClCl = CC(=O)C1OCC([N+](=O)[O-])C1Cl + hydrogen chloride, Cl	-26.9
CC(=O)C1CC([N+](=O)[O-])CO1 + hydrogen cyanide, C#N = CC(O)(C#N)C1CC([N+](=O)[O-])CO1	-14.1
CC(=O)C1CC([N+](=O)[O-])CO1 + hydroxylamine, NO = CC(=NO)C1CC([N+](=O)[O-])CO1 + water, O	-10.8
CC(=O)C1CC([N+](=O)[O-])CO1 + methylamine, CN = CN=C(C)C1CC([N+](=O)[O-])CO1 + water, O	-1.3
CC(=O)C1CC([N+](=O)[O-])CO1 + chlorine, ClCl = CC(=O)C1CC(Cl)([N+](=O)[O-])CO1 + hydrogen chloride, Cl	-24.3
CC(=O)C1CC([N+](=O)[O-])CO1 + hydrogen, [H][H] = CC(O)C1CC([N+](=O)[O-])CO1	-17.1
CC(=O)C1CC([N+](=O)[O-])CO1 + 3 hydrogen, [H][H] = CC(=O)C1CC(N)CO1 + 2 water, O	-105.4